Isomers, calculated (gas phase, 298.15 K)

C8H12N2O2S (±0.01 eV)

{"isomer": "CS[C@H](C)O[C@@H]1CCc2nonc21", "delta_h_relative_to_the_lowest_isomer_listed_ev": 0.064}
{"isomer": "CS[C@H](C)O[C@H]1CCc2nonc21", "delta_h_relative_to_the_lowest_isomer_listed_ev": 0.000}

C5H7NO5 (±0.009 eV)

{"isomer": "COCOC(=O)/C=C\\[N+](=O)[O-]", "delta_h_relative_to_the_lowest_isomer_listed_ev": 0.177}
{"isomer": "COCOC(=O)/C=C/[N+](=O)[O-]", "delta_h_relative_to_the_lowest_isomer_listed_ev": 0.000}

C16H23ClN4O2 (±0.04 eV)

{"isomer": "NNc1onnc1CCc1ccoc1CC[C@H](Cl)C1CCCC1", "delta_h_relative_to_the_lowest_isomer_listed_ev": 0.244}
{"isomer": "COc1cccc(Cl)c1CN[C@H]1C[C@H](/C=N\\O)N[C@@H]2CCN[C@@H]21", "delta_h_relative_to_the_lowest_isomer_listed_ev": 0.000}

C16H16OS (±0.012 eV)

{"isomer": "Cc1ccc(/C=C\\c2cccc([S@](C)=O)c2)cc1", "delta_h_relative_to_the_lowest_isomer_listed_ev": 0.081}
{"isomer": "Cc1ccc(/C=C/c2cccc([S@](C)=O)c2)cc1", "delta_h_relative_to_the_lowest_isomer_listed_ev": 0.000}